Tautomers (calculated, gas phase, 298.15 K, from a machine-learned potential, ±0.018 eV)

tautomer A: tautomer B; ΔH (A to B) (eV); ΔG (A to B) (eV)
COC(=O)CC(C)=O: COC(=O)C=C(C)O; -0.135; -0.072
COC(=O)CC(C)=O: COC(O)=CC(C)=O; 0.301; 0.357
COC(=O)CC(C)=O: C=C(O)C=C(O)OC; 1.270; 1.333
COC(=O)CC(C)=O: C=C(O)CC(=O)OC; 0.400; 0.452
CC(=O)c1coc(CN)n1: C=C(O)c1coc(CN)n1; 0.472; 0.503
Nc1cccc(NC[N+](=O)[O-])c1: Nc1cccc(NC=[N+]([O-])O)c1; 0.446; 0.415
CC(=O)OCCCCCCO: C=C(O)OCCCCCCO; 1.019; 1.111
COC(=O)C1CCCC1Cc1ccccc1: COC(O)=C1CCCC1Cc1ccccc1; 1.196; 1.183